Calculated reaction enthalpies from bond strengths (gas phase, 298.15 K, bond dissociation enthalpies in kJ/mol, ±2 kJ/mol)

Oc1cnccc1C1CC1 + BrBr -> BrC1CC1 + Oc1cnccc1Br
Broken: C-C in Oc1cnccc1C1CC1 477, Br-Br in BrBr 192
Formed: C-Br in BrC1CC1 324, C-Br in Oc1cnccc1Br 348
ΔH = 669 - 672 = -3 kJ/mol

Oc1cnccc1F + [H][H] -> F + Oc1cccnc1
Broken: F-C in Oc1cnccc1F 526, H-H in [H][H] 435
Formed: F-H in F 570, C-H in Oc1cccnc1 473
ΔH = 961 - 1043 = -82 kJ/mol